**Reaction energies, calculated (isolated molecules, 298.15 K, machine-learned potential, ±0.6 kcal/mol)**

| reaction | type | ΔH (kcal/mol) | ΔG (kcal/mol) |
| --- | --- | --- | --- |
| C=CCN=CCCN + hydrogen ([H][H]) ⇌ C=CCNCCCN | hydrogenation of the C=N bond | -18.7 | -9.7 |
| C=CCN=CCCN + methane (C) ⇌ C=CCN=CC + ethylamine (CCN) | exchange of groups with methane | 3.9 | 1.1 |
| C=CCN=CCCN + hydrogen chloride (Cl) ⇌ NCCC=NCCCCl | addition of hydrogen chloride to the C=C bond | -13.8 | -4.1 |
| C=CCN=CCCN + water (O) ⇌ NCCC=NCCCO | addition of water to the C=C bond | -9.6 | 1.5 |
| C=CCN=CCCN + water (O) ⇌ CC(O)CN=CCCN | addition of water to the C=C bond | -13.8 | -3.1 |
| C=CCN=CCCN + 1,3-butadiene (C=CC=C) ⇌ NCCC=NCC1CC=CCC1 | Diels-Alder reaction with 1,3-butadiene | -41.1 | -26.2 |
| C=CCN=CCCN + hydrogen bromide (Br) ⇌ NCCC=NCCCBr | addition of hydrogen bromide to the C=C bond | -17.8 | -7.2 |
| C=CCN=CCCN + hydrogen bromide (Br) ⇌ CC(Br)CN=CCCN | addition of hydrogen bromide to the C=C bond | -18.9 | -8.5 |
| C=CCN=CCCc1ccccc1 + water (O) ⇌ OCCCN=CCCc1ccccc1 | addition of water to the C=C bond | -11.6 | -0.4 |
| C=CCN=CCCc1ccccc1 + hydrogen chloride (Cl) ⇌ CC(Cl)CN=CCCc1ccccc1 | addition of hydrogen chloride to the C=C bond | -18.7 | -7.9 |
| C=CCN=CCCc1ccccc1 + chlorine (ClCl) ⇌ C=CCN=CCCc1ccc(Cl)cc1 + hydrogen chloride (Cl) | chlorination of the aromatic ring | -29.0 | -29.1 |
| C=CCN=CCCc1ccccc1 + methane (C) ⇌ propene (C=CC) + CN=CCCc1ccccc1 | exchange of groups with methane | 3.6 | 0.6 |
| C=CCN=CCCc1ccccc1 + methane (C) ⇌ ethylene (C=C) + CCN=CCCc1ccccc1 | exchange of groups with methane | 4.6 | 2.8 |
| C=CCN=CCCc1ccccc1 + nitric acid (O[N+](=O)[O-]) ⇌ C=CCN=CCCc1ccccc1[N+](=O)[O-] + water (O) | nitration of the aromatic ring with nitric acid | -28.1 | -26.5 |
| C=CCN=CCCc1ccccc1 + chlorine (ClCl) ⇌ C=CCN=CCC(Cl)c1ccccc1 + hydrogen chloride (Cl) | chlorination of a saturated carbon | -30.1 | -29.2 |
| C=CCN=CCCc1ccccc1 + hydrogen bromide (Br) ⇌ CC(Br)CN=CCCc1ccccc1 | addition of hydrogen bromide to the C=C bond | -20.5 | -9.9 |
| C=CCN=CCN + chlorine (ClCl) ⇌ C=CC(Cl)N=CCN + hydrogen chloride (Cl) | chlorination of a saturated carbon | -32.1 | -31.2 |
| C=CCN=CCN + hydrogen bromide (Br) ⇌ NCC=NCCCBr | addition of hydrogen bromide to the C=C bond | -19.1 | -7.8 |
| C=CCN=CCN + hydrogen ([H][H]) ⇌ C=CCNCCN | hydrogenation of the C=N bond | -20.3 | -11.0 |
| C=CCN=CCN + water (O) ⇌ CC(O)CN=CCN | addition of water to the C=C bond | -15.2 | -3.6 |
| C=CCN=CCN + 1,3-butadiene (C=CC=C) ⇌ NCC=NCC1CC=CCC1 | Diels-Alder reaction with 1,3-butadiene | -40.6 | -25.8 |
| C=CCN=CCN + bromine (BrBr) ⇌ NCC=NCC(Br)CBr | addition of bromine to the C=C bond | -29.9 | -18.0 |
| C=CCN=CCN + water (O) ⇌ NCC=NCCCO | addition of water to the C=C bond | -11.0 | 1.1 |
| C=CCN=CCN + chlorine (ClCl) ⇌ C=CCN=CC(N)Cl + hydrogen chloride (Cl) | chlorination of a saturated carbon | -34.0 | -32.9 |